Dissociation curves of C#CC/C=C/P and c1cnc[nH]1, P···C (computed, gas phase, molecules kept rigid in the shapes that they have in contact, zero with the same shapes far apart, from a machine-learned potential, ±0.1 kcal/mol):

{"distance_angstrom": 3.21, "energy_kcal_per_mol": -4.2}
{"distance_angstrom": 3.41, "energy_kcal_per_mol": -6.2}
{"distance_angstrom": 3.61, "energy_kcal_per_mol": -6.7}
{"distance_angstrom": 3.81, "energy_kcal_per_mol": -6.4}
{"distance_angstrom": 4.01, "energy_kcal_per_mol": -5.8}
{"distance_angstrom": 4.31, "energy_kcal_per_mol": -4.7}
{"distance_angstrom": 4.61, "energy_kcal_per_mol": -3.6}
{"distance_angstrom": 5.11, "energy_kcal_per_mol": -2.3}
{"distance_angstrom": 5.61, "energy_kcal_per_mol": -1.3}
{"distance_angstrom": 6.61, "energy_kcal_per_mol": -0.4}
{"distance_angstrom": 7.61, "energy_kcal_per_mol": -0.1}
{"distance_angstrom": 9.61, "energy_kcal_per_mol": 0.0}